# Conformers of C=C(C)/C=C\[C@H]1C[C@H]1SC, computed (isolated molecules, atoms numbered as in the SMILES, hydrogens last, machine-learned potential, ±0.4 kJ/mol)

conformer	shape	ΔE (kJ/mol)
1	C1-C2-C4-C5 43°; C4-C5-C6-C7 161°; C7-C8-S9-C10 145°	0.0
2	C1-C2-C4-C5 -44°; C4-C5-C6-C7 133°; C7-C8-S9-C10 146°	0.6
3	C1-C2-C4-C5 178°; C4-C5-C6-C7 175°; C7-C8-S9-C10 147°	1.5
4	C1-C2-C4-C5 42°; C4-C5-C6-C7 167°; C7-C8-S9-C10 -77°	5.0
5	C1-C2-C4-C5 -177°; C4-C5-C6-C7 -166°; C7-C8-S9-C10 -83°	7.1